Computed conformers (isolated molecules, atoms numbered as in the SMILES, hydrogens last, from a machine-learned potential, ±0.4 kJ/mol)

C#CCCC(=O)OCC=C:

| conformer | shape | ΔE (kJ/mol) |
| --- | --- | --- |
| 1 | C2-C3-C4-C5 -180°; C3-C4-C5-O6 0°; C4-C5-O7-C8 -180°; C5-O7-C8-C9 -179°; O7-C8-C9-C10 -124° | 0.0 |
| 2 | C2-C3-C4-C5 -180°; C3-C4-C5-O6 1°; C4-C5-O7-C8 180°; C5-O7-C8-C9 180°; O7-C8-C9-C10 0° | 0.1 |
| 3 | C2-C3-C4-C5 -179°; C3-C4-C5-O6 10°; C4-C5-O7-C8 -175°; C5-O7-C8-C9 86°; O7-C8-C9-C10 -119° | 0.5 |
| 4 | C2-C3-C4-C5 70°; C3-C4-C5-O6 25°; C4-C5-O7-C8 -177°; C5-O7-C8-C9 179°; O7-C8-C9-C10 0° | 2.3 |
| 5 | C2-C3-C4-C5 -68°; C3-C4-C5-O6 -36°; C4-C5-O7-C8 178°; C5-O7-C8-C9 177°; O7-C8-C9-C10 -1° | 2.4 |

C#CCCC(=O)OCCC:

| conformer | shape | ΔE (kJ/mol) |
| --- | --- | --- |
| 1 | C2-C3-C4-C5 180°; C3-C4-C5-O6 0°; C4-C5-O7-C8 -180°; C5-O7-C8-C9 -179°; O7-C8-C9-C10 64° | 0.0 |
| 2 | C2-C3-C4-C5 -179°; C3-C4-C5-O6 2°; C4-C5-O7-C8 -179°; C5-O7-C8-C9 83°; O7-C8-C9-C10 178° | 0.4 |
| 3 | C2-C3-C4-C5 -180°; C3-C4-C5-O6 1°; C4-C5-O7-C8 180°; C5-O7-C8-C9 180°; O7-C8-C9-C10 180° | 0.5 |
| 4 | C2-C3-C4-C5 180°; C3-C4-C5-O6 0°; C4-C5-O7-C8 179°; C5-O7-C8-C9 -84°; O7-C8-C9-C10 -60° | 0.7 |
| 5 | C2-C3-C4-C5 65°; C3-C4-C5-O6 49°; C4-C5-O7-C8 178°; C5-O7-C8-C9 -81°; O7-C8-C9-C10 -58° | 1.3 |

C#CCCC(=O)OCCN:

| conformer | shape | ΔE (kJ/mol) |
| --- | --- | --- |
| 1 | C2-C3-C4-C5 -60°; C3-C4-C5-O6 -58°; C4-C5-O7-C8 -173°; C5-O7-C8-C9 82°; O7-C8-C9-N10 58° | 0.0 |
| 2 | C2-C3-C4-C5 -179°; C3-C4-C5-O6 0°; C4-C5-O7-C8 180°; C5-O7-C8-C9 179°; O7-C8-C9-N10 65° | 0.4 |
| 3 | C2-C3-C4-C5 180°; C3-C4-C5-O6 1°; C4-C5-O7-C8 -180°; C5-O7-C8-C9 179°; O7-C8-C9-N10 -62° | 1.1 |
| 4 | C2-C3-C4-C5 69°; C3-C4-C5-O6 29°; C4-C5-O7-C8 -177°; C5-O7-C8-C9 -178°; O7-C8-C9-N10 -64° | 2.6 |
| 5 | C2-C3-C4-C5 -180°; C3-C4-C5-O6 0°; C4-C5-O7-C8 180°; C5-O7-C8-C9 -84°; O7-C8-C9-N10 -177° | 4.2 |

C#CCCC(=O)OCO:

| conformer | shape | ΔE (kJ/mol) |
| --- | --- | --- |
| 1 | C2-C3-C4-C5 -179°; C3-C4-C5-O6 1°; C4-C5-O7-C8 179°; C5-O7-C8-O9 68°; O7-C8-O9-H17 -74°; hydrogen bond O9-H···O6 2.22 Å | 0.0 |
| 2 | C2-C3-C4-C5 -68°; C3-C4-C5-O6 -28°; C4-C5-O7-C8 179°; C5-O7-C8-O9 -67°; O7-C8-O9-H17 74°; hydrogen bond O9-H···O6 2.21 Å | 1.6 |
| 3 | C2-C3-C4-C5 -180°; C3-C4-C5-O6 -89°; C4-C5-O7-C8 -177°; C5-O7-C8-O9 67°; O7-C8-O9-H17 -75°; hydrogen bond O9-H···O6 2.22 Å | 4.7 |
| 4 | C2-C3-C4-C5 61°; C3-C4-C5-O6 -130°; C4-C5-O7-C8 179°; C5-O7-C8-O9 68°; O7-C8-O9-H17 -73°; hydrogen bond O9-H···O6 2.22 Å | 4.8 |
| 5 | C2-C3-C4-C5 -179°; C3-C4-C5-O6 1°; C4-C5-O7-C8 -180°; C5-O7-C8-O9 177°; O7-C8-O9-H17 69° | 15.1 |